Calculated isomers (isolated molecules, 298.15 K, from a machine-learned potential, ±0.3 kcal/mol)

**C8H13F**

isomer: enthalpy above the lowest of these (kcal/mol)
CC/C=C/[C@@H]1C[C@H]1CF: 0.0
CC/C=C/[C@@H]1C[C@@H]1CF: 0.7
CC/C=C\[C@@H]1C[C@H]1CF: 0.8
CC/C=C\[C@@H]1C[C@@H]1CF: 1.0

**C13H17FN6O3**

C[C@@H](c1cn[nH]c1)[C@@]1(C#N)C[C@H](F)[C@@H](C=O)[C@@H](/C(=N/O)NO)N1: 0.0
C[C@@H](c1cn[nH]c1)[C@@]1(C#N)C[C@@H](F)[C@@H](C=O)[C@H](/C(=N\O)NO)N1: 5.3
C[C@@H](c1cn[nH]c1)[C@@]1(C#N)C[C@H](F)[C@@H](C=O)[C@H](/C(=N\O)NO)N1: 6.3
C[C@@H](c1cn[nH]c1)[C@@]1(C#N)C[C@H](F)[C@H](C=O)[C@H](/C(=N\O)NO)N1: 8.0

**C12H12F2O3**

COc1ccc(CC(=O)/C=C(\O)C(F)F)cc1: 0.0
COc1ccc(CC(=O)/C=C(/O)C(F)F)cc1: 8.4